**Enthalpies of homolysis (computed, gas phase, 298.15 K, from a machine-learned potential, ±0.5 kcal/mol)**

COC(=O)c1ccc(NC(C)=O)[nH]1

| bond | radicals formed | enthalpy of homolysis (kcal/mol) |
| --- | --- | --- |
| C-N | COC(=O)c1ccc([NH])[nH]1 + C[C]=O | 75.7 |
| N-H | COC(=O)c1ccc([N]C(C)=O)[nH]1 + [H] | 85.5 |
| C-O | [CH3] + CC(=O)Nc1ccc(C([O])=O)[nH]1 | 88.2 |
| N-H | COC(=O)C1=CC=C(NC(C)=O)[N]1 + [H] | 89.8 |
| C-C | COC(=O)c1ccc(N[C]=O)[nH]1 + [CH3] | 90.6 |
| C-H | [CH2]C(=O)Nc1ccc(C(=O)OC)[nH]1 + [H] | 97.6 |
| C-H | [CH2]OC(=O)c1ccc(NC(C)=O)[nH]1 + [H] | 98.8 |
| C-O | C[O] + CC(=O)Nc1ccc([C]=O)[nH]1 | 99.7 |
| C-N | COC(=O)c1cc[c][nH]1 + CC([NH])=O | 118.5 |
| C-C | CO[C]=O + CC(=O)Nc1cc[c][nH]1 | 118.5 |
| C-H | COC(=O)c1c[c]c(NC(C)=O)[nH]1 + [H] | 120.0 |
| C-H | COC(=O)c1[c]cc(NC(C)=O)[nH]1 + [H] | 120.3 |

CC(C)CCCCCC(N)=O

| bond | radicals formed | enthalpy of homolysis (kcal/mol) |
| --- | --- | --- |
| C-C | [CH2]CCCC(C)C + [CH2]C(N)=O | 86.3 |
| C-C | C[CH]C + [CH2]CCCCC(N)=O | 87.1 |
| C-C | [CH2]CCCCC(C)C + N[C]=O | 87.5 |
| C-C | [CH3] + C[CH]CCCCCC(N)=O | 87.9 |
| C-C | [CH2]C(C)C + [CH2]CCCC(N)=O | 88.8 |
| C-C | [CH2]CC(C)C + [CH2]CCC(N)=O | 89.1 |
| C-C | [CH2]CCC(C)C + [CH2]CC(N)=O | 89.3 |
| C-H | CC(C)CCCC[CH]C(N)=O + [H] | 94.1 |
| C-H | C[C](C)CCCCCC(N)=O + [H] | 97.0 |
| C-N | CC(C)CCCCC[C]=O + [NH2] | 98.4 |
| C-H | CC(C)C[CH]CCCC(N)=O + [H] | 98.6 |
| C-H | CC(C)[CH]CCCCC(N)=O + [H] | 99.0 |
| C-H | CC(C)CC[CH]CCC(N)=O + [H] | 99.4 |
| C-H | CC(C)CCC[CH]CC(N)=O + [H] | 99.6 |
| C-H | [CH2]C(C)CCCCCC(N)=O + [H] | 101.7 |
| N-H | CC(C)CCCCCC([NH])=O + [H] | 111.9 |

COCCCN

| bond | radicals formed | enthalpy of homolysis (kcal/mol) |
| --- | --- | --- |
| C-C | [CH2]COC + [CH2]N | 83.0 |
| C-O | [CH3] + NCCC[O] | 83.1 |
| C-N | [CH2]CCOC + [NH2] | 85.8 |
| C-O | C[O] + [CH2]CCN | 86.1 |
| C-C | [CH2]OC + [CH2]CN | 87.0 |
| C-H | COCC[CH]N + [H] | 90.7 |
| C-H | CO[CH]CCN + [H] | 94.9 |
| C-H | [CH2]OCCCN + [H] | 96.2 |
| N-H | COCCC[NH] + [H] | 99.0 |
| C-H | COC[CH]CN + [H] | 100.7 |

C#CC1CCC1

| bond | radicals formed | enthalpy of homolysis (kcal/mol) |
| --- | --- | --- |
| C-H | C#C[C]1CCC1 + [H] | 88.6 |
| C-H | C#CC1C[CH]C1 + [H] | 100.4 |
| C-H | C#CC1[CH]CC1 + [H] | 101.4 |
| C-C | [C]#C + [CH]1CCC1 | 126.2 |
| C-H | [C]#CC1CCC1 + [H] | 133.1 |

CC(=O)NC1CC(C(=O)O)OC1=O

| bond | radicals formed | enthalpy of homolysis (kcal/mol) |
| --- | --- | --- |
| C-H | CC(=O)N[C]1CC(C(=O)O)OC1=O + [H] | 85.1 |
| C-C | CC(=O)NC1C[CH]OC1=O + O=[C]O | 88.1 |
| C-C | [CH3] + O=[C]NC1CC(C(=O)O)OC1=O | 90.0 |
| C-H | CC(=O)NC1C[C](C(=O)O)OC1=O + [H] | 90.2 |
| C-N | CC([NH])=O + O=C1[CH]CC(C(=O)O)O1 | 91.5 |
| C-N | C[C]=O + [NH]C1CC(C(=O)O)OC1=O | 96.9 |
| C-H | [CH2]C(=O)NC1CC(C(=O)O)OC1=O + [H] | 98.4 |
| C-H | CC(=O)NC1[CH]C(C(=O)O)OC1=O + [H] | 99.1 |
| N-H | CC(=O)[N]C1CC(C(=O)O)OC1=O + [H] | 108.8 |
| C-O | CC(=O)NC1CC([C]=O)OC1=O + [OH] | 109.8 |
| O-H | CC(=O)NC1CC(C([O])=O)OC1=O + [H] | 111.7 |

CNC1CC1C#N

| bond | radicals formed | enthalpy of homolysis (kcal/mol) |
| --- | --- | --- |
| C-N | [CH3] + N#CC1CC1[NH] | 80.6 |
| N-H | C[N]C1CC1C#N + [H] | 92.9 |
| C-H | [CH2]NC1CC1C#N + [H] | 93.8 |
| C-N | C[NH] + N#CC1[CH]C1 | 94.2 |
| C-H | CN[C]1CC1C#N + [H] | 98.7 |
| C-H | CNC1C[C]1C#N + [H] | 104.6 |
| C-H | CNC1[CH]C1C#N + [H] | 110.9 |
| C-C | CNC1[CH]C1 + [C]#N | 131.1 |

CC(C)(C)c1csc(Cl)n1

| bond | radicals formed | enthalpy of homolysis (kcal/mol) |
| --- | --- | --- |
| C-C | [CH3] + C[C](C)c1csc(Cl)n1 | 76.4 |
| C-Cl | CC(C)(C)c1cs[c]n1 + [Cl] | 93.0 |
| C-H | [CH2]C(C)(C)c1csc(Cl)n1 + [H] | 102.9 |
| C-C | C[C](C)C + Clc1n[c]cs1 | 104.8 |
| C-H | CC(C)(C)c1[c]sc(Cl)n1 + [H] | 117.9 |

COc1ccc(C=NC(=O)CC(F)F)cc1

| bond | radicals formed | enthalpy of homolysis (kcal/mol) |
| --- | --- | --- |
| C-O | [CH3] + [O]c1ccc(C=NC(=O)CC(F)F)cc1 | 65.9 |
| C-C | COc1ccc(C=N[C]=O)cc1 + [CH2]C(F)F | 68.5 |
| C-N | COc1ccc(C=[N])cc1 + O=[C]CC(F)F | 81.2 |
| C-C | [CH2]C(=O)N=Cc1ccc(OC)cc1 + F[CH]F | 89.6 |
| C-H | COc1ccc(C=NC(=O)[CH]C(F)F)cc1 + [H] | 96.7 |
| C-H | [CH2]Oc1ccc(C=NC(=O)CC(F)F)cc1 + [H] | 98.3 |
| C-H | COc1ccc([C]=NC(=O)CC(F)F)cc1 + [H] | 100.4 |
| C-H | COc1ccc(C=NC(=O)C[C](F)F)cc1 + [H] | 102.9 |
| C-O | C[O] + O=C(CC(F)F)N=Cc1cc[c]cc1 | 103.4 |
| C-C | COc1cc[c]cc1 + [CH]=NC(=O)CC(F)F | 111.8 |
| C-H | COc1[c]cc(C=NC(=O)CC(F)F)cc1 + [H] | 112.9 |
| C-H | COc1c[c]c(C=NC(=O)CC(F)F)cc1 + [H] | 113.3 |
| C-F | COc1ccc(C=NC(=O)C[CH]F)cc1 + [F] | 121.2 |